Tautomers, calculated (gas phase, 298.15 K, ±0.7 kcal/mol):

| tautomer A | tautomer B | ΔH (A to B) (kcal/mol) | ΔG (A to B) (kcal/mol) |
| --- | --- | --- | --- |
| CC(=O)CC=Cc1cccc(Br)c1 | CC(=O)C=CCc1cccc(Br)c1 | 0.5 | 1.1 |
| CC(=O)CC=Cc1cccc(Br)c1 | CC(O)=CC=Cc1cccc(Br)c1 | 4.9 | 5.3 |
| CC(=O)CC=Cc1cccc(Br)c1 | C=C(O)CC=Cc1cccc(Br)c1 | 11.3 | 12.0 |
| CC(=O)CC=Cc1cccc(Br)c1 | C=C(O)C=CCc1cccc(Br)c1 | 10.9 | 11.9 |
| CC(=O)CC=Cc1cccc(C(=O)O)c1 | C=C(O)CC=Cc1cccc(C(=O)O)c1 | 11.8 | 12.4 |
| CC(=O)CC=Cc1cccc(C(=O)O)c1 | C=C(O)C=CCc1cccc(C(=O)O)c1 | 10.8 | 11.9 |
| CC(=O)CC=Cc1cccc(C(=O)O)c1 | CC(O)=CC=Cc1cccc(C(=O)O)c1 | 4.8 | 5.3 |
| CC(=O)CC=Cc1cccc(C(=O)O)c1 | CC(=O)C=CCc1cccc(C(=O)O)c1 | 0.6 | 1.2 |
| CC(=O)CC=Cc1cccc(C(C)C)c1 | C=C(O)CC=Cc1cccc(C(C)C)c1 | 11.3 | 11.9 |
| CC(=O)CC=Cc1cccc(C(C)C)c1 | CC(=O)C=CCc1cccc(C(C)C)c1 | 0.1 | 0.5 |
| CC(=O)CC=Cc1cccc(C(C)C)c1 | C=C(O)C=CCc1cccc(C(C)C)c1 | 10.4 | 11.3 |
| CC(=O)CC=Cc1cccc(C(C)C)c1 | CC(O)=CC=Cc1cccc(C(C)C)c1 | 4.8 | 5.1 |
| CC(=O)CC=Cc1cccc(C(F)(F)F)c1 | CC(O)=CC=Cc1cccc(C(F)(F)F)c1 | 5.1 | 5.6 |
| CC(=O)CC=Cc1cccc(C(F)(F)F)c1 | CC(=O)C=CCc1cccc(C(F)(F)F)c1 | 0.7 | 1.3 |
| CC(=O)CC=Cc1cccc(C(F)(F)F)c1 | C=C(O)C=CCc1cccc(C(F)(F)F)c1 | 10.5 | 11.7 |
| CC(=O)CC=Cc1cccc(C(F)(F)F)c1 | C=C(O)CC=Cc1cccc(C(F)(F)F)c1 | 11.4 | 12.1 |
| CC(=O)CC=Cc1cccc(C=O)c1 | CC(=O)C=CCc1cccc(C=O)c1 | 0.7 | 1.2 |
| CC(=O)CC=Cc1cccc(C=O)c1 | C=C(O)CC=Cc1cccc(C=O)c1 | 11.5 | 12.1 |
| CC(=O)CC=Cc1cccc(C=O)c1 | C=C(O)C=CCc1cccc(C=O)c1 | 10.7 | 11.8 |
| CC(=O)CC=Cc1cccc(C=O)c1 | CC(O)=CC=Cc1cccc(C=O)c1 | 5.1 | 5.6 |
| CC(=O)CC=Cc1cccc(Cl)c1 | C=C(O)CC=Cc1cccc(Cl)c1 | 11.3 | 12.0 |
| CC(=O)CC=Cc1cccc(Cl)c1 | CC(=O)C=CCc1cccc(Cl)c1 | 0.6 | 1.1 |
| CC(=O)CC=Cc1cccc(Cl)c1 | C=C(O)C=CCc1cccc(Cl)c1 | 10.7 | 11.8 |
| CC(=O)CC=Cc1cccc(Cl)c1 | CC(O)=CC=Cc1cccc(Cl)c1 | 4.8 | 5.2 |
| CC(=O)CC=Cc1cccc(N(C)C)c1 | C=C(O)CC=Cc1cccc(N(C)C)c1 | 11.3 | 11.9 |
| CC(=O)CC=Cc1cccc(N(C)C)c1 | CC(O)=CC=Cc1cccc(N(C)C)c1 | 5.0 | 5.3 |
| CC(=O)CC=Cc1cccc(N(C)C)c1 | CC(=O)C=CCc1cccc(N(C)C)c1 | 0.0 | 0.4 |
| CC(=O)CC=Cc1cccc(N(C)C)c1 | C=C(O)C=CCc1cccc(N(C)C)c1 | 10.5 | 11.5 |
| CC(=O)NCC=Cc1cccc(Br)c1 | CC(O)=NCC=Cc1cccc(Br)c1 | 12.6 | 12.9 |
| CC(=O)NCC=Cc1cccc(Br)c1 | C=C(O)NCC=Cc1cccc(Br)c1 | 25.1 | 26.0 |
| CC(=O)NCC=Cc1cccc(C#N)c1 | CC(O)=NCC=Cc1cccc(C#N)c1 | 12.5 | 12.9 |
| CC(=O)NCC=Cc1cccc(C#N)c1 | C=C(O)NCC=Cc1cccc(C#N)c1 | 24.6 | 25.4 |
| CC(=O)NCC=Cc1cccc(C(=O)O)c1 | CC(O)=NCC=Cc1cccc(C(=O)O)c1 | 12.9 | 13.4 |
| CC(=O)NCC=Cc1cccc(C(=O)O)c1 | C=C(O)NCC=Cc1cccc(C(=O)O)c1 | 24.4 | 25.2 |
| CC(=O)NCC=Cc1cccc(C(C)=O)c1 | C=C(O)NCC=Cc1cccc(C(C)=O)c1 | 25.0 | 25.9 |
| CC(=O)NCC=Cc1cccc(C(C)=O)c1 | C=C(O)NCC=Cc1cccc(C(=C)O)c1 | 36.8 | 37.9 |
| CC(=O)NCC=Cc1cccc(C(C)=O)c1 | C=C(O)c1cccc(C=CCN=C(C)O)c1 | 26.1 | 26.6 |
| CC(=O)NCC=Cc1cccc(C(C)=O)c1 | C=C(O)c1cccc(C=CCNC(C)=O)c1 | 12.5 | 12.8 |
| CC(=O)NCC=Cc1cccc(C(C)C)c1 | CC(O)=NCC=Cc1cccc(C(C)C)c1 | 13.1 | 13.6 |
| CC(=O)NCC=Cc1cccc(C(C)C)c1 | C=C(O)NCC=Cc1cccc(C(C)C)c1 | 25.5 | 26.5 |